Computed electron affinities of radicals (gas phase, 298.15 K, ±0.6 kcal/mol)

radical: anion, electron affinity (kcal/mol)
- CC[CH]C(=O)C=CCCc1ccccc1: CC[CH-]C(=O)C=CCCc1ccccc1, 44.7